Bond dissociation enthalpies, calculated (gas phase, 298.15 K, ±2 kJ/mol)

**CP(C)c1cc(S)no1**

bond	radicals formed	bond dissociation enthalpy (kJ/mol)
C-P	[CH3] + C[P]c1cc(S)no1	296
C-P	C[P]C + Sc1c[c]on1	392
C-S	CP(C)c1c[c]no1 + [SH]	384
C-H	[CH2]P(C)c1cc(S)no1 + [H]	415
C-H	CP(C)c1[c]c(S)no1 + [H]	509
S-H	CP(C)c1cc([S])no1 + [H]	353

**CP(C)c1ccon1**

bond	radicals formed	bond dissociation enthalpy (kJ/mol)
C-P	[CH3] + C[P]c1ccon1	296
C-P	C[P]C + [c]1ccon1	378
C-H	[CH2]P(C)c1ccon1 + [H]	411
C-H	CP(C)c1[c]con1 + [H]	508
C-H	CP(C)c1c[c]on1 + [H]	491